Conformers (calculated, isolated molecules, atoms numbered as in the SMILES, hydrogens last, ±0.4 kJ/mol)

CC(=O)c1cccc(C(=O)NCC=O)c1

conformer: shape | relative energy (kJ/mol)
- 1: C1-C2-C4-C5 -179°; C7-C8-C9-O10 163°; C8-C9-N11-C12 -178°; C9-N11-C12-C13 173°; N11-C12-C13-O14 -1° | 0.00
- 2: C1-C2-C4-C5 0°; C7-C8-C9-O10 17°; C8-C9-N11-C12 178°; C9-N11-C12-C13 -169°; N11-C12-C13-O14 1° | 0.97
- 3: C1-C2-C4-C5 -3°; C7-C8-C9-O10 159°; C8-C9-N11-C12 -178°; C9-N11-C12-C13 171°; N11-C12-C13-O14 -2° | 5.34
- 4: C1-C2-C4-C5 1°; C7-C8-C9-O10 -20°; C8-C9-N11-C12 -170°; C9-N11-C12-C13 92°; N11-C12-C13-O14 4° | 6.16

C1NC[C@@H]2OCO[C@@H]2N1

- 1: O5 on C4 equatorial; O7 on C8 axial | 0.00
- 2: O5 on C4 axial; O7 on C8 equatorial | 18.36
- 3: differs in other angles | 20.98
- 4: differs in other angles | 21.70

C[S@@](=O)C(=O)/C=C/[C@@H](O)c1ccccc1

- 1: C1-S2-C4-O5 61°; S2-C4-C6-C7 178°; C6-C7-C8-O9 -7°; C7-C8-O9-H22 170°; C7-C8-C10-C11 -70° | 0.00
- 2: C1-S2-C4-O5 63°; S2-C4-C6-C7 -179°; C6-C7-C8-O9 -5°; C7-C8-O9-H22 170°; C7-C8-C10-C11 112° | 0.04
- 3: C1-S2-C4-O5 60°; S2-C4-C6-C7 -3°; C6-C7-C8-O9 -6°; C7-C8-O9-H22 170°; C7-C8-C10-C11 109° | 0.54
- 4: C1-S2-C4-O5 66°; S2-C4-C6-C7 -177°; C6-C7-C8-O9 -7°; C7-C8-O9-H22 -58°; C7-C8-C10-C11 -83° | 3.17
- 5: C1-S2-C4-O5 62°; S2-C4-C6-C7 -178°; C6-C7-C8-O9 124°; C7-C8-O9-H22 -60°; C7-C8-C10-C11 81° | 3.47

C[S@@](=O)C(=O)/C=C/[C@H](O)c1ccccc1

- 1: C1-S2-C4-O5 62°; S2-C4-C6-C7 -177°; C6-C7-C8-O9 4°; C7-C8-O9-H22 -171°; C7-C8-C10-C11 69° | 0.00
- 2: C1-S2-C4-O5 66°; S2-C4-C6-C7 7°; C6-C7-C8-O9 5°; C7-C8-O9-H22 -172°; C7-C8-C10-C11 75° | 0.57
- 3: C1-S2-C4-O5 62°; S2-C4-C6-C7 -178°; C6-C7-C8-O9 -134°; C7-C8-O9-H22 -172°; C7-C8-C10-C11 77° | 2.91
- 4: C1-S2-C4-O5 61°; S2-C4-C6-C7 -176°; C6-C7-C8-O9 -133°; C7-C8-O9-H22 -172°; C7-C8-C10-C11 81° | 2.92
- 5: C1-S2-C4-O5 64°; S2-C4-C6-C7 179°; C6-C7-C8-O9 137°; C7-C8-O9-H22 -179°; C7-C8-C10-C11 76° | 3.77